## Calculated bond dissociation enthalpies (gas phase, 298.15 K, some bonds left out, machine-learned potential, ±2 kJ/mol)

### COC1CNC1=O

bond: radicals formed, bond dissociation enthalpy (kJ/mol)
C-O: methoxy radical (C[O]) + O=C1[CH]CN1, 358
C-H: [CH2]OC1CNC1=O + hydrogen atom ([H]), 409
C-H: CO[C]1CNC1=O + hydrogen atom ([H]), 382
C-H: COC1[CH]NC1=O + hydrogen atom ([H]), 414
N-H: COC1C[N]C1=O + hydrogen atom ([H]), 452

### CCNC

C-C: methyl radical ([CH3]) + [CH2]NC, 343
C-N: ethyl radical ([CH2]C) + C[NH], 344
C-N: CC[NH] + methyl radical ([CH3]), 340
C-H: [CH2]CNC + hydrogen atom ([H]), 425
C-H: C[CH]NC + hydrogen atom ([H]), 383
N-H: CC[N]C + hydrogen atom ([H]), 393
C-H: [CH2]NCC + hydrogen atom ([H]), 387

### COC(=O)COC(=O)NCCc1ccccc1

C-O: methyl radical ([CH3]) + [O]C(=O)COC(=O)NCCc1ccccc1, 371
C-O: methoxy radical (C[O]) + O=[C]COC(=O)NCCc1ccccc1, 422
C-C: CO[C]=O + [CH2]OC(=O)NCCc1ccccc1, 382
C-O: [CH2]C(=O)OC + [O]C(=O)NCCc1ccccc1, 350
C-O: COC(=O)C[O] + O=[C]NCCc1ccccc1, 427
C-N: COC(=O)CO[C]=O + [NH]CCc1ccccc1, 440
C-N: COC(=O)COC([NH])=O + [CH2]Cc1ccccc1, 414
C-C: [CH2]NC(=O)OCC(=O)OC + benzyl radical ([CH2]c1ccccc1), 308
C-C: [CH2]CNC(=O)OCC(=O)OC + phenyl radical ([c]1ccccc1), 439
C-H: [CH2]OC(=O)COC(=O)NCCc1ccccc1 + hydrogen atom ([H]), 413
C-H: COC(=O)[CH]OC(=O)NCCc1ccccc1 + hydrogen atom ([H]), 387
N-H: COC(=O)COC(=O)[N]CCc1ccccc1 + hydrogen atom ([H]), 454
C-H: COC(=O)COC(=O)N[CH]Cc1ccccc1 + hydrogen atom ([H]), 399
C-H: COC(=O)COC(=O)NC[CH]c1ccccc1 + hydrogen atom ([H]), 380
C-H: COC(=O)COC(=O)NCCc1[c]cccc1 + hydrogen atom ([H]), 465
C-H: COC(=O)COC(=O)NCCc1c[c]ccc1 + hydrogen atom ([H]), 471
C-H: COC(=O)COC(=O)NCCc1cc[c]cc1 + hydrogen atom ([H]), 467

### OCC1CN(S)CCO1

C-O: hydroxyl radical ([OH]) + [CH2]C1CN(S)CCO1, 401
C-C: [CH2]O + SN1C[CH]OCC1, 365
N-S: OCC1C[N]CCO1 + sulfanyl radical ([SH]), 261
O-H: [O]CC1CN(S)CCO1 + hydrogen atom ([H]), 446
C-H: O[CH]C1CN(S)CCO1 + hydrogen atom ([H]), 408
C-H: OC[C]1CN(S)CCO1 + hydrogen atom ([H]), 405
C-H: OCC1[CH]N(S)CCO1 + hydrogen atom ([H]), 396
S-H: OCC1CN([S])CCO1 + hydrogen atom ([H]), 297
C-H: OCC1CN(S)[CH]CO1 + hydrogen atom ([H]), 404
C-H: OCC1CN(S)C[CH]O1 + hydrogen atom ([H]), 408

### C[Si](C)(C)c1cnc(O)cn1

C-Si: methyl radical ([CH3]) + C[Si](C)c1cnc(O)cn1, 385
C-Si: C[Si](C)C + Oc1cn[c]cn1, 421
C-O: C[Si](C)(C)c1cn[c]cn1 + hydroxyl radical ([OH]), 476
C-H: [CH2][Si](C)(C)c1cnc(O)cn1 + hydrogen atom ([H]), 424
C-H: C[Si](C)(C)c1[c]nc(O)cn1 + hydrogen atom ([H]), 452
O-H: C[Si](C)(C)c1cnc([O])cn1 + hydrogen atom ([H]), 400
C-H: C[Si](C)(C)c1cnc(O)[c]n1 + hydrogen atom ([H]), 448

### NC(=O)c1nc(Cl)co1

C-N: amino radical ([NH2]) + O=[C]c1nc(Cl)co1, 436
C-C: N[C]=O + Clc1co[c]n1, 451
C-Cl: NC(=O)c1n[c]co1 + chlorine atom ([Cl]), 419
N-H: [NH]C(=O)c1nc(Cl)co1 + hydrogen atom ([H]), 487
C-H: NC(=O)c1nc(Cl)[c]o1 + hydrogen atom ([H]), 516